Reaction enthalpies from bond strengths, computed (isolated molecules, 298.15 K, bond dissociation enthalpies in kcal/mol, ±0.5 kcal/mol)

COC(=O)C1CCC(=O)O1 + N (ammonia) → NC(=O)C1CCC(=O)O1 + CO (methanol); broken C-O in COC(=O)C1CCC(=O)O1 100.9, N-H in N (ammonia) 107.2; formed C-N in NC(=O)C1CCC(=O)O1 103.3, O-H in CO (methanol) 104.7; ΔH 208.1 - 208.0 = 0.1 kcal/mol